Calculated forces (hartree/bohr, ±0.00018) and positions (bohr), distorted molecules. Atoms in the order of the SMILES, hydrogens last

**C#C[C@@H]1C(=O)N[C@@H]1OC(C)=O**

Energy above the relaxed shape: 0.0367 hartree

18
forces, positions
C -0.0481 -0.0165 0.0591 5.517 1.943 -1.961
C 0.0244 -0.0006 -0.0031 4.114 1.430 -0.182
C -0.0554 -0.0377 -0.0728 2.895 0.642 2.226
C 0.0149 -0.0212 0.0134 2.739 -2.267 2.744
O -0.0362 0.0294 -0.0128 4.321 -3.859 3.303
N 0.0482 0.0104 0.0077 0.077 -2.319 2.487
C 0.0383 0.0108 -0.0469 -0.231 0.303 2.039
O 0.0184 -0.0057 0.0506 -1.088 0.790 -0.652
C 0.0724 0.0672 -0.1058 -3.471 -0.095 -0.963
C -0.0004 0.0221 0.0043 -4.246 0.554 -3.604
O -0.0792 -0.0605 0.1018 -4.673 -0.893 0.617
H 0.0188 0.0097 -0.0299 6.399 2.573 -3.556
H 0.0172 0.0255 0.0400 3.349 1.754 3.738
H -0.0124 -0.0084 0.0030 -1.135 -3.645 3.007
H -0.0132 -0.0003 0.0012 -1.195 1.485 3.375
H -0.0183 -0.0004 0.0004 -6.175 0.109 -3.916
H -0.0065 -0.0112 -0.0003 -3.874 2.602 -3.823
H 0.0170 -0.0124 -0.0100 -3.192 -0.353 -5.039

**COC(=O)[C@H]1C=C[C@H](S(C)(=O)=O)C=C1**

Energy above the relaxed shape: 0.2288 hartree

26
forces, positions
C -0.0424 0.0376 0.0207 4.714 7.005 1.300
O -0.0218 -0.0152 -0.0297 4.111 4.568 0.613
C 0.0646 -0.1645 0.0249 1.677 4.440 -0.170
O -0.0879 0.1203 -0.0060 0.208 5.975 -0.071
C 0.1034 0.0424 -0.0427 0.806 1.489 -0.573
C -0.2189 -0.0512 -0.0956 1.387 -0.106 1.755
C 0.0004 0.0909 -0.0652 -0.338 -1.993 2.387
C 0.0771 -0.1054 0.1641 -3.010 -2.128 0.750
S -0.2199 0.0854 -0.0448 -2.898 -5.567 -0.069
C 0.0456 0.0993 -0.0828 -0.823 -5.856 -2.268
O 0.0207 -0.0330 0.0415 -2.542 -7.145 2.004
O 0.0866 -0.0266 0.0392 -5.579 -5.469 -1.407
C -0.0345 0.1570 -0.1175 -3.383 -0.508 -1.136
C -0.0530 -0.1416 0.0603 -1.666 1.585 -1.752
H 0.0095 -0.0065 -0.0058 3.487 7.676 2.867
H -0.0043 -0.0033 -0.0160 4.566 8.468 -0.108
H 0.0644 0.0028 0.0248 6.530 6.867 1.831
H -0.0533 0.0060 0.0438 2.651 0.974 -2.293
H 0.1694 0.0172 0.0781 2.978 0.019 2.416
H -0.0032 -0.0288 0.0264 0.007 -3.024 4.010
H 0.0102 -0.0082 -0.0260 -4.472 -2.084 2.334
H -0.0105 -0.0448 0.0424 -0.999 -4.218 -3.915
H 0.0030 -0.0619 -0.0253 -0.779 -7.582 -3.053
H 0.0387 -0.0046 0.0153 0.868 -5.219 -1.477
H 0.0653 -0.0058 0.0149 -5.580 -0.389 -1.910
H -0.0096 0.0424 -0.0391 -2.203 2.720 -3.188

**CC#CCSC(=O)CS(C)(=O)=O**

Energy above the relaxed shape: 0.2373 hartree

22
forces, positions
C 0.0799 -0.0024 0.0767 -2.842 8.047 5.902
C -0.0607 0.0846 0.0698 -1.421 6.056 4.519
C 0.0331 -0.0965 -0.0588 -0.144 4.767 3.276
C 0.0228 0.2350 -0.1933 0.751 2.442 2.037
S -0.0052 0.0428 0.0085 -1.065 1.028 -0.606
C -0.0356 -0.0048 0.0975 1.279 -0.794 -2.153
O 0.0087 -0.0099 -0.0469 3.223 -1.099 -0.947
C 0.0980 0.0040 0.0169 -0.357 -2.364 -3.939
S 0.0697 0.0385 0.1074 -0.871 -5.465 -3.106
C -0.1592 -0.0484 0.3295 2.611 -6.554 -2.901
O 0.0093 -0.0188 -0.0341 -2.083 -5.342 -0.631
O -0.0498 -0.0516 -0.0687 -1.747 -6.576 -5.275
H -0.0211 -0.0189 -0.0300 -1.461 9.657 6.505
H -0.0377 0.0177 -0.0126 -4.315 8.658 4.792
H -0.0126 -0.0082 -0.0478 -3.190 7.600 8.052
H -0.0593 -0.0248 0.0161 2.898 3.099 1.166
H 0.0535 -0.2045 0.1674 1.104 1.140 2.986
H 0.0115 -0.0120 -0.0513 1.012 -2.391 -5.347
H -0.0662 0.0292 -0.0228 -1.768 -1.183 -4.356
H 0.0925 -0.0007 -0.2633 3.020 -6.619 -4.489
H 0.0066 -0.0014 -0.0366 3.370 -5.677 -1.122
H 0.0217 0.0510 -0.0237 2.003 -8.700 -2.154